Computed electron affinities of radicals (isolated molecules, 298.15 K, from a machine-learned potential, ±0.02 eV)

radical                      anion                         electron affinity (eV)
[S]C1CCC(Br)CC1              [S-]C1CCC(Br)CC1              2.382
C=Cc1cccc(S(=O)(=O)[N]CO)c1  C=Cc1cccc(S(=O)(=O)[N-]CO)c1  3.607